Computed bonds broken and formed (gas phase, 298.15 K, bond dissociation enthalpies in kJ/mol, ±2 kJ/mol)

C=CCC(=C)C1CC1 + F (hydrogen fluoride) → C=C(F)C1CC1 + C=CC (propene); broken C-C in C=CCC(=C)C1CC1 346, F-H in F (hydrogen fluoride) 570; formed C-F in C=C(F)C1CC1 515, C-H in C=CC (propene) 366; ΔH 916 - 881 = 35 kJ/mol

C#CCC#CCCN + CCl (chloromethane) → C#CCC#CCC + NCCl; broken C-C in C#CCC#CCCN 303, C-Cl in CCl (chloromethane) 350; formed C-C in C#CCC#CCC 330, C-Cl in NCCl 343; ΔH 653 - 673 = -20 kJ/mol

CN(C)CC(C)(C)[N+](=O)[O-] + CCl (chloromethane) → CCN(C)C + CC(C)(Cl)[N+](=O)[O-]; broken C-C in CN(C)CC(C)(C)[N+](=O)[O-] 311, C-Cl in CCl (chloromethane) 350; formed C-C in CCN(C)C 340, C-Cl in CC(C)(Cl)[N+](=O)[O-] 310; ΔH 661 - 650 = 11 kJ/mol